Computed geometry and vibrations of CO[C@]12CC[C@@H](Oc3ccccc3)CC[C@H]1N2, C14H19NO2 (isolated molecules, Å, at the energy minimum):

36
CO[C@]12CC[C@@H](Oc3ccccc3)CC[C@H]1N2
C 3.665 -0.604 2.360
O 3.182 0.726 2.305
C 2.232 0.929 1.295
C 0.913 0.248 1.567
C -0.272 0.738 0.749
C -0.214 0.381 -0.730
O -1.508 0.559 -1.315
C -2.466 -0.379 -1.087
C -2.280 -1.556 -0.363
C -3.340 -2.452 -0.226
C -4.576 -2.190 -0.795
C -4.755 -1.008 -1.512
C -3.712 -0.109 -1.657
C 0.716 1.261 -1.545
C 2.195 0.939 -1.381
C 2.810 1.225 -0.035
N 2.217 2.292 0.809
H 4.492 -0.608 3.065
H 2.899 -1.298 2.710
H 4.023 -0.931 1.380
H 1.033 -0.831 1.432
H 0.700 0.410 2.626
H -0.363 1.820 0.840
H -1.175 0.296 1.171
H 0.090 -0.665 -0.859
H -1.332 -1.786 0.099
H -3.185 -3.362 0.337
H -5.390 -2.892 -0.682
H -5.713 -0.787 -1.961
H -3.835 0.810 -2.212
H 0.453 1.121 -2.594
H 0.530 2.306 -1.294
H 2.747 1.520 -2.124
H 2.372 -0.113 -1.625
H 3.894 1.184 -0.031
H 2.951 2.806 1.282

Harmonic vibrations (cm^-1): 31, 41, 65, 92, 116, 171, 184, 207, 220, 243, 266, 297, 326, 352, 378, 420, 429, 454, 496, 516, 531, 591, 594, 609, 631, 665, 704, 764, 804, 823, 834, 843, 883, 898, 900, 910, 953, 977, 979, 995, 1013, 1026, 1045, 1047, 1071, 1077, 1105, 1119, 1125, 1146, 1158, 1170, 1176, 1185, 1196, 1200, 1217, 1244, 1273, 1281, 1288, 1309, 1330, 1340, 1354, 1358, 1366, 1400, 1412, 1419, 1426, 1472, 1482, 1483, 1490, 1491, 1499, 1505, 1510, 1519, 1532, 1634, 1651, 2996, 3010, 3018, 3022, 3054, 3057, 3066, 3072, 3077, 3107, 3111, 3128, 3144, 3180, 3188, 3203, 3210, 3216, 3522
Zero-point energy: 817.8 kJ/mol
Entropy at 298.15 K (vibrations below 60 cm^-1 counted as 60): 513.4 J/(mol K)
Rotational constants (GHz): 1.120, 0.225, 0.201